# Calculated geometry (gas phase, Å, at the energy minimum)

25
C12H11NS
H -1.051 -2.137 2.704
C -0.750 0.753 0.271
N -1.801 -0.304 2.158
C 3.030 -0.315 -3.030
H 0.685 -2.226 0.947
C 2.385 -1.494 -2.672
H 2.607 -2.413 -3.195
H 3.235 1.783 -2.624
C 2.731 0.865 -2.357
C -1.691 0.710 1.306
C 1.135 -0.312 -0.971
H 0.933 -2.409 -1.388
H -3.149 1.433 3.748
H 3.760 -0.316 -3.827
C 0.126 -0.310 0.109
C 0.015 -1.381 1.006
C -0.949 -1.326 1.994
H 1.574 1.783 -0.804
H -4.490 2.365 3.033
H -4.290 0.635 2.649
S -2.781 2.081 1.464
H -0.729 1.598 -0.405
C 1.789 0.867 -1.336
C 1.447 -1.493 -1.648
C -3.773 1.564 2.869
SMILES: CSc1cc(-c2ccccc2)ccn1

29
C11H14O3S
C 1.707 -3.482 -1.534
H -1.162 -1.104 1.031
C 0.354 0.346 0.559
C 2.194 -4.210 -0.457
C -2.559 4.217 -0.738
S -1.538 3.978 0.683
C -0.540 1.505 0.843
H 0.605 -2.575 2.051
O 1.233 0.695 -0.490
H 2.009 -3.735 -2.541
O -0.736 5.156 0.843
C -0.473 -0.900 0.209
H -1.063 -0.678 -0.681
C -0.479 2.668 0.202
H 0.440 -1.865 -2.163
C 0.419 -2.086 -0.031
H 0.923 0.130 1.473
H 2.166 -4.446 1.678
O -2.375 3.522 1.755
H -1.929 4.455 -1.591
H 2.877 -5.031 -0.621
C 0.915 -2.826 1.044
H -3.144 3.319 -0.912
H -1.274 1.379 1.631
H 1.779 -0.073 -0.681
H -3.207 5.059 -0.502
C 0.824 -2.426 -1.321
H 0.241 2.889 -0.574
C 1.795 -3.881 0.835
SMILES: CS(=O)(=O)/C=C/[C@H](O)Cc1ccccc1

29
C11H14O3S
C -1.521 -2.121 1.746
H -2.182 -0.390 2.833
H -2.201 -0.027 -0.832
H -0.132 0.902 2.386
H 2.891 -0.495 0.777
H -2.417 -2.690 1.947
H 1.046 2.702 0.561
C -1.389 -0.829 2.243
H 2.821 1.502 -0.559
C -0.488 -2.680 1.001
H 1.412 0.468 -2.242
C 0.819 2.007 -0.242
O 0.026 1.187 -3.257
H -0.969 3.058 -0.589
S -1.010 1.391 -2.274
H -0.636 -0.736 -1.349
C -1.516 -0.181 -1.662
H 1.463 -2.378 0.156
C 0.666 -1.947 0.747
C -0.330 2.236 -0.882
C 2.031 0.162 0.904
H -2.021 -0.669 -2.493
O 1.680 0.019 -1.427
C 1.880 0.957 -0.404
O -2.179 2.131 -2.645
H -0.580 -3.687 0.619
C -0.231 -0.100 1.989
C 0.807 -0.647 1.233
H 2.259 0.856 1.714
SMILES: CS(=O)(=O)/C=C\[C@H](O)Cc1ccccc1

20
C7H7NO4S
C -0.630 1.477 0.925
C -0.000 -0.758 0.251
C -0.431 -0.261 2.577
H -0.968 1.768 3.020
H 1.711 1.994 -1.908
H -0.873 2.491 0.645
O -1.024 0.165 -2.501
C -0.094 -1.168 1.578
H 1.637 0.331 -2.276
C -0.695 1.061 2.251
H 0.315 -3.544 -1.225
H -0.491 -0.592 3.604
O -0.808 2.512 -1.695
S -0.341 1.167 -1.756
C -0.277 0.578 -0.074
C 0.468 -1.752 -0.754
H 0.104 -2.201 1.823
O -0.066 -2.964 -0.553
N 1.182 1.236 -2.312
O 1.282 -1.539 -1.620
SMILES: NS(=O)(=O)c1ccccc1C(=O)O